# Geometry, computed (gas phase, Å, at the energy minimum)

24
C10H11NO2
H 0.528 -1.975 -2.968
C 0.291 -1.367 -2.107
C 1.911 -0.128 1.097
O -2.076 0.850 1.710
C 1.547 1.085 1.932
N 0.158 0.947 2.357
C 1.213 -1.143 -1.103
H -2.962 -0.521 -2.890
H -2.046 -0.015 2.132
O -1.802 -1.674 -4.063
C -0.372 0.225 0.097
H -0.069 1.630 3.068
C -1.989 -1.013 -3.067
H 2.176 1.143 2.817
H 1.711 1.999 1.343
H -0.814 2.152 0.905
C -0.769 1.113 1.259
H -2.289 0.438 -0.838
C 0.897 -0.348 0.007
H 2.200 -1.583 -1.168
C -1.301 -0.001 -0.917
C -0.980 -0.792 -2.012
H 2.904 -0.013 0.662
H 1.934 -1.007 1.744
SMILES: O=Cc1ccc2c(c1)[C@@H](O)NCC2